Calculated positions (pm), molecules relaxed and distorted. Atoms in the order of the SMILES, hydrogens last

C[C@H]1C[C@@H]1C(=O)O

Relaxed:
C1: at (4.8, -111.8, 175.3)
C2: at (-2.8, -81.1, 28.5)
C3: at (-127.5, -25.6, -29.9)
C4: at (-5.9, 63.7, -15.3)
C5: at (66.0, 97.6, -139.3)
O6: at (77.2, 25.8, -235.6)
O7: at (120.4, 221.0, -134.3)
H8: at (-53.9, -40.0, 232.7)
H9: at (-34.7, -211.3, 195.9)
H10: at (107.5, -108.0, 211.4)
H11: at (54.3, -145.0, -37.4)
H12: at (-153.2, -53.6, -131.0)
H13: at (-210.0, -5.1, 36.6)
H14: at (-7.0, 139.7, 61.2)
H15: at (164.9, 233.9, -219.1)

61 zJ higher:
C1: at (4.8, -111.8, 175.3)
C2: at (-2.8, -81.1, 28.5)
C3: at (-127.5, -25.6, -29.9)
C4: at (-5.9, 63.7, -15.3)
C5: at (66.0, 97.6, -139.3)
O6: at (77.2, 25.8, -235.6)
O7: at (120.4, 221.0, -134.3)
H8: at (-53.9, -40.0, 232.7)
H9: at (-34.7, -211.3, 195.9)
H10: at (107.5, -108.0, 211.4)
H11: at (54.3, -145.0, -37.4)
H12: at (-150.0, -50.2, -118.8)
H13: at (-210.0, -5.1, 36.6)
H14: at (-7.0, 139.7, 61.2)
H15: at (164.9, 233.9, -219.1)

C/N=C(\CCO)CCC#N

224 zJ higher:
C1: at (-67.6, 7.0, 243.0)
N2: at (-19.8, 76.8, 131.1)
C3: at (56.2, 32.1, 47.3)
C4: at (103.4, -116.9, 35.7)
C5: at (12.2, -199.6, -37.7)
O6: at (-6.5, -171.5, -173.6)
C7: at (101.5, 117.2, -75.4)
C8: at (-9.5, 215.3, -114.9)
C9: at (-133.1, 135.7, -163.3)
N10: at (-216.1, 64.3, -203.7)
H11: at (13.4, -30.1, 304.0)
H12: at (-117.9, -88.4, 216.0)
H13: at (-127.0, 61.2, 310.6)
H14: at (117.4, -160.3, 139.0)
H15: at (195.4, -111.9, -12.4)
H16: at (45.0, -309.9, -35.4)
H17: at (-98.6, -193.8, 7.4)
H18: at (-84.3, -114.1, -188.3)
H19: at (180.5, 180.9, -44.6)
H20: at (122.5, 57.4, -150.0)
H21: at (10.3, 284.8, -189.3)
H22: at (-44.2, 284.0, -35.1)

Relaxed:
C1: at (-63.6, -0.2, 243.8)
N2: at (-21.9, 81.1, 130.5)
C3: at (52.9, 29.6, 41.3)
C4: at (100.6, -113.3, 37.4)
C5: at (1.8, -203.0, -38.0)
O6: at (-7.8, -168.5, -174.9)
C7: at (94.2, 118.3, -74.4)
C8: at (-17.5, 214.7, -114.6)
C9: at (-132.3, 137.5, -162.2)
N10: at (-217.3, 68.0, -198.6)
H11: at (22.0, -36.5, 301.1)
H12: at (-122.2, -86.6, 212.2)
H13: at (-125.3, 60.3, 309.5)
H14: at (113.5, -152.6, 138.3)
H15: at (196.9, -118.6, -13.5)
H16: at (37.2, -305.9, -32.9)
H17: at (-96.3, -198.9, 9.7)
H18: at (-85.3, -113.0, -188.0)
H19: at (182.1, 176.0, -45.0)
H20: at (122.2, 56.2, -159.4)
H21: at (15.2, 281.8, -193.8)
H22: at (-48.9, 273.3, -28.5)